# Bonds broken and formed, computed (gas phase, 298.15 K, bond dissociation enthalpies in kJ/mol, from a machine-learned potential, ±3 kJ/mol)

Fc1cccc2ccc(C3CC3)cc12 + C -> Cc1cccc2ccc(C3CC3)cc12 + F: ΔH -35 kJ/mol
  broken: C-F in Fc1cccc2ccc(C3CC3)cc12 530, C-H in C 438
  formed: C-C in Cc1cccc2ccc(C3CC3)cc12 433, F-H in F 570

CN(C)CSCc1ccc([N+](=O)[O-])cc1 + CCl -> C + CN(C)C(Cl)SCc1ccc([N+](=O)[O-])cc1: ΔH -34 kJ/mol
  broken: H-C in CN(C)CSCc1ccc([N+](=O)[O-])cc1 370, C-Cl in CCl 350
  formed: H-C in C 438, C-Cl in CN(C)C(Cl)SCc1ccc([N+](=O)[O-])cc1 316